Isomers (computed, isolated molecules, 298.15 K)

C18H25N5O (±0.3 kcal/mol)

isomer: relative enthalpy (kcal/mol)
- C[C@@H]1NCCC[C@@H]1[C@@H](C)CNC(=O)Nc1ncnc2ccccc12: 0.0
- C[C@@H](CNC(=O)Nc1ncnc2ccccc12)[C@@H]1CCCN[C@@H]1C: 1.6

C11H8F4O2 (±0.3 kcal/mol)

- O=C(/C=C(\O)F)Cc1ccc(C(F)(F)F)cc1: 0.0
- O=C(/C=C(/O)F)Cc1ccc(C(F)(F)F)cc1: 13.3

C8H13NO4 (±0.2 kcal/mol)

- CC(=O)O/C=C/N(C)CCC(=O)O: 0.0
- CC(=O)O/C=C\N(C)CCC(=O)O: 0.5

C14H17N6OP (±0.9 kcal/mol)

- CC[C@@H](c1ccc2[nH]cnc2c1)n1nnnc1C(=O)P(C)C: 0.0
- CP(C)[C@@]1(/N=N/c2cc(O)ncn2)CCCc2nccnc21: 0.7
- C[P@@](C/C=N/c1ccnnn1)[C@@H]1Cc2ncncc2CCO1: 41.0
- CN(c1nnc(C#Cc2nc[nH]n2)c2c1CCCO2)P(C)C: 44.2
- C#CC[P@@](C)[C@@H]1NCCN1C#Cc1nncc(NC(C)=O)n1: 83.9

C13H17NO (±0.2 kcal/mol)

- CC(C)/C=C/C(=O)Cc1ccc(N)cc1: 0.0
- CC(C)/C=C\C(=O)Cc1ccc(N)cc1: 2.0

C7H11BrO (±0.4 kcal/mol)

- C=C[C@@H]1CCC[C@@H](Br)O1: 0.0
- O=CC[C@@H](CBr)C1CC1: 9.5
- O=CC[C@@H](Br)CC1CC1: 9.9
- Br[C@@H]1C[C@@H](C2CC2)CO1: 10.3
- Br[C@@H]1CO[C@@H](C2CC2)C1: 12.9

C19H27NOS (±0.3 kcal/mol)

- O[C@@H]1C[C@@H]2CCCN[C@H]2[C@@H](S[C@@H]2CCc3ccccc3C2)C1: 0.0
- O[C@@H]1C[C@@H]2CCCN[C@@H]2[C@H](S[C@H]2CCc3ccccc3C2)C1: 1.0
- O[C@@H]1C[C@@H]2CCCN[C@@H]2[C@H](S[C@@H]2CCc3ccccc3C2)C1: 4.5
- O[C@@H]1C[C@@H]2CCCN[C@@H]2[C@@H](S[C@@H]2CCc3ccccc3C2)C1: 7.7

C14H16O2 (±0.3 kcal/mol)

- O=C(O)C/C=C(\Cc1ccccc1)C1CC1: 0.0
- O=C(O)C/C=C(/Cc1ccccc1)C1CC1: 0.2